# Computed conformers of CN[C@@](CC(=O)O)(C(N)=O)/C(=N\O)c1nncs1 (gas phase, atoms numbered as in the SMILES, hydrogens last, from a machine-learned potential, ±0.004 eV)

{"conformer": "1", "shape": "C1-N2-C3-C4 161°; N2-C3-C4-C5 -154°; C3-C4-C5-O6 133°; C4-C5-O7-H25 -1°; N2-C3-C8-N9 -7°; hydrogen bond O7-H···O10 1.67 Å", "relative_energy_ev": 0.000}
{"conformer": "2", "shape": "C1-N2-C3-C4 55°; N2-C3-C4-C5 57°; C3-C4-C5-O6 -23°; C4-C5-O7-H25 179°; N2-C3-C8-N9 50°; hydrogen bond N2-H···O6 2.09 Å; hydrogen bond N9-H···O13 2.04 Å; hydrogen bond O13-H···N2 1.61 Å", "relative_energy_ev": 0.046}
{"conformer": "3", "shape": "C1-N2-C3-C4 -64°; N2-C3-C4-C5 -46°; C3-C4-C5-O6 119°; C4-C5-O7-H25 179°; N2-C3-C8-N9 70°; hydrogen bond N2-H···N15 2.17 Å", "relative_energy_ev": 0.066}
{"conformer": "4", "shape": "C1-N2-C3-C4 54°; N2-C3-C4-C5 58°; C3-C4-C5-O6 -76°; C4-C5-O7-H25 180°; N2-C3-C8-N9 -22°; hydrogen bond N2-H···O13 2.17 Å", "relative_energy_ev": 0.085}
{"conformer": "5", "shape": "C1-N2-C3-C4 62°; N2-C3-C4-C5 -88°; C3-C4-C5-O6 8°; C4-C5-O7-H25 -179°; N2-C3-C8-N9 -32°; hydrogen bond N2-H···N15 2.05 Å", "relative_energy_ev": 0.099}